Calculated bond dissociation enthalpies (gas phase, 298.15 K, some bonds left out, from a machine-learned potential, ±1.9 kJ/mol)

COCCP

| bond | radicals formed | bond dissociation enthalpy (kJ/mol) |
| --- | --- | --- |
| C-P | [CH2]COC + [PH2] | 300.7 |
| P-H | COCC[PH] + [H] | 343.7 |
| C-C | [CH2]OC + [CH2]P | 346.9 |
| C-O | [CH3] + [O]CCP | 350.1 |
| C-O | C[O] + [CH2]CP | 353.1 |
| C-H | CO[CH]CP + [H] | 396.3 |
| C-H | [CH2]OCCP + [H] | 402.9 |
| C-H | COC[CH]P + [H] | 406.4 |

O=CN1CC(F)CC1=O

| bond | radicals formed | bond dissociation enthalpy (kJ/mol) |
| --- | --- | --- |
| C-H | O=CN1[CH]C(F)CC1=O + [H] | 396.9 |
| C-H | O=[C]N1CC(F)CC1=O + [H] | 408.1 |
| C-H | O=CN1CC(F)[CH]C1=O + [H] | 408.6 |
| C-H | O=CN1C[C](F)CC1=O + [H] | 420.8 |
| C-N | [CH]=O + O=C1CC(F)C[N]1 | 422.8 |
| C-F | O=CN1C[CH]CC1=O + [F] | 467.6 |

O=C(CF)OCBr

| bond | radicals formed | bond dissociation enthalpy (kJ/mol) |
| --- | --- | --- |
| C-Br | [CH2]OC(=O)CF + [Br] | 282.2 |
| C-O | [O]C(=O)CF + [CH2]Br | 366.5 |
| C-C | O=[C]OCBr + [CH2]F | 380.9 |
| C-H | O=C([CH]F)OCBr + [H] | 388.7 |
| C-O | O=[C]CF + [O]CBr | 397.2 |
| C-H | O=C(CF)O[CH]Br + [H] | 415.6 |
| C-F | [CH2]C(=O)OCBr + [F] | 431.5 |

NCCC(CN)CC=O

| bond | radicals formed | bond dissociation enthalpy (kJ/mol) |
| --- | --- | --- |
| C-C | NCC[CH]CC=O + [CH2]N | 333.3 |
| C-C | NC[CH]CCN + [CH2]C=O | 340.2 |
| C-C | [CH2]C(CN)CCN + [CH]=O | 350.0 |
| C-N | [NH2] + [CH2]CC(CN)CC=O | 353.0 |
| C-N | [CH2]C(CC=O)CCN + [NH2] | 356.2 |
| C-C | [CH2]CN + NC[CH]CC=O | 369.5 |
| C-H | NCCC(CN)C[C]=O + [H] | 372.9 |
| C-H | NCCC([CH]C=O)CN + [H] | 377.9 |
| C-H | N[CH]CC(CN)CC=O + [H] | 383.3 |
| C-H | N[CH]C(CC=O)CCN + [H] | 384.8 |
| C-H | NCC[C](CN)CC=O + [H] | 401.7 |
| C-H | NC[CH]C(CN)CC=O + [H] | 415.3 |
| N-H | [NH]CCC(CN)CC=O + [H] | 415.6 |
| N-H | [NH]CC(CC=O)CCN + [H] | 416.3 |